## Reaction energies (computed, gas phase, 298.15 K, from a machine-learned potential, ±0.5 kcal/mol)

{"reaction": "CC(N)(Cl)CCF + hydrogen chloride, Cl ⇌ CC(N)CCF + chlorine, ClCl", "type": "reverse of the chlorination of a saturated carbon", "delta_h_kcal_per_mol": 35.4}
{"reaction": "CC(C)N + CCF ⇌ CC(N)CCF + methane, C", "type": "reverse of the exchange of groups with methane", "delta_h_kcal_per_mol": -2.3}
{"reaction": "NC(CCl)CCF + hydrogen chloride, Cl ⇌ CC(N)CCF + chlorine, ClCl", "type": "reverse of the chlorination of a saturated carbon", "delta_h_kcal_per_mol": 28.7}
{"reaction": "CCC(C)N + fluoromethane, CF ⇌ CC(N)CCF + methane, C", "type": "reverse of the exchange of groups with methane", "delta_h_kcal_per_mol": -6.4}